**Electron affinities of radicals (calculated, gas phase, 298.15 K, machine-learned potential, ±2 kJ/mol)**

| radical | anion | electron affinity (kJ/mol) |
| --- | --- | --- |
| COc1ccc(C2=N[N]CC2)cc1 | COc1ccc(C2=N[N-]CC2)cc1 | 136.3 |
| CP(C)C1=N[N]CC1 | CP(C)C1=N[N-]CC1 | 140.0 |
| [CH2]S(=O)(=O)C1=NNCC1 | [CH2-]S(=O)(=O)C1=NNCC1 | 233.8 |
| CS(=O)(=O)C1=N[N]CC1 | CS(=O)(=O)C1=N[N-]CC1 | 231.6 |
| C[Si](C)(C)C1=N[N]CC1 | C[Si](C)(C)C1=N[N-]CC1 | 141.8 |
| Cc1ccc(C2=N[N]CC2)cc1 | Cc1ccc(C2=N[N-]CC2)cc1 | 144.2 |